Bond dissociation enthalpies (calculated, gas phase, 298.15 K, from a machine-learned potential, ±0.6 kcal/mol)

CC(=O)Nc1cccc(OP(=O)(O)O)c1:

| bond | radicals formed | bond dissociation enthalpy (kcal/mol) |
| --- | --- | --- |
| C-C | methyl radical, [CH3] + O=[C]Nc1cccc(OP(=O)(O)O)c1 | 88.8 |
| C-N | acetyl radical, C[C]=O + [NH]c1cccc(OP(=O)(O)O)c1 | 84.4 |
| C-N | CC([NH])=O + O=P(O)(O)Oc1c[c]ccc1 | 110.9 |
| C-O | CC(=O)Nc1c[c]ccc1 + [O]P(=O)(O)O | 107.6 |
| O-P | CC(=O)Nc1cccc([O])c1 + O=[P](O)O | 92.4 |
| O-P | CC(=O)Nc1cccc(O[P](=O)O)c1 + hydroxyl radical, [OH] | 123.8 |
| C-H | [CH2]C(=O)Nc1cccc(OP(=O)(O)O)c1 + hydrogen atom, [H] | 98.2 |
| N-H | CC(=O)[N]c1cccc(OP(=O)(O)O)c1 + hydrogen atom, [H] | 97.5 |
| C-H | CC(=O)Nc1[c]ccc(OP(=O)(O)O)c1 + hydrogen atom, [H] | 114.4 |
| C-H | CC(=O)Nc1c[c]cc(OP(=O)(O)O)c1 + hydrogen atom, [H] | 113.1 |
| C-H | CC(=O)Nc1cc[c]c(OP(=O)(O)O)c1 + hydrogen atom, [H] | 115.7 |
| O-H | CC(=O)Nc1cccc(OP([O])(=O)O)c1 + hydrogen atom, [H] | 116.1 |
| C-H | CC(=O)Nc1[c]c(OP(=O)(O)O)ccc1 + hydrogen atom, [H] | 110.0 |

CC(=O)Oc1cccc(OP(=O)(O)O)c1:

| bond | radicals formed | bond dissociation enthalpy (kcal/mol) |
| --- | --- | --- |
| C-C | methyl radical, [CH3] + O=[C]Oc1cccc(OP(=O)(O)O)c1 | 94.4 |
| C-O | acetyl radical, C[C]=O + [O]c1cccc(OP(=O)(O)O)c1 | 77.5 |
| C-O | CC([O])=O + O=P(O)(O)Oc1c[c]ccc1 | 100.7 |
| C-O | CC(=O)Oc1c[c]ccc1 + [O]P(=O)(O)O | 107.4 |
| O-P | CC(=O)Oc1cccc([O])c1 + O=[P](O)O | 92.2 |
| O-P | CC(=O)Oc1cccc(O[P](=O)O)c1 + hydroxyl radical, [OH] | 124.4 |
| C-H | [CH2]C(=O)Oc1cccc(OP(=O)(O)O)c1 + hydrogen atom, [H] | 98.5 |
| C-H | CC(=O)Oc1[c]ccc(OP(=O)(O)O)c1 + hydrogen atom, [H] | 115.4 |
| C-H | CC(=O)Oc1c[c]cc(OP(=O)(O)O)c1 + hydrogen atom, [H] | 113.3 |
| C-H | CC(=O)Oc1cc[c]c(OP(=O)(O)O)c1 + hydrogen atom, [H] | 115.9 |
| O-H | CC(=O)Oc1cccc(OP([O])(=O)O)c1 + hydrogen atom, [H] | 117.2 |
| C-H | CC(=O)Oc1[c]c(OP(=O)(O)O)ccc1 + hydrogen atom, [H] | 112.1 |

CC(=O)c1cccc(OP(=O)(O)O)c1:

| bond | radicals formed | bond dissociation enthalpy (kcal/mol) |
| --- | --- | --- |
| C-C | methyl radical, [CH3] + O=[C]c1cccc(OP(=O)(O)O)c1 | 85.8 |
| C-C | acetyl radical, C[C]=O + O=P(O)(O)Oc1c[c]ccc1 | 98.1 |
| C-O | CC(=O)c1c[c]ccc1 + [O]P(=O)(O)O | 106.7 |
| O-P | CC(=O)c1cccc([O])c1 + O=[P](O)O | 92.0 |
| O-P | CC(=O)c1cccc(O[P](=O)O)c1 + hydroxyl radical, [OH] | 123.3 |
| C-H | [CH2]C(=O)c1cccc(OP(=O)(O)O)c1 + hydrogen atom, [H] | 96.4 |
| C-H | CC(=O)c1[c]ccc(OP(=O)(O)O)c1 + hydrogen atom, [H] | 113.1 |
| C-H | CC(=O)c1c[c]cc(OP(=O)(O)O)c1 + hydrogen atom, [H] | 113.0 |
| C-H | CC(=O)c1cc[c]c(OP(=O)(O)O)c1 + hydrogen atom, [H] | 115.2 |
| O-H | CC(=O)c1cccc(OP([O])(=O)O)c1 + hydrogen atom, [H] | 115.4 |
| C-H | CC(=O)c1[c]c(OP(=O)(O)O)ccc1 + hydrogen atom, [H] | 114.0 |

CCc1cccc(OP(=O)(O)O)c1:

| bond | radicals formed | bond dissociation enthalpy (kcal/mol) |
| --- | --- | --- |
| C-C | methyl radical, [CH3] + [CH2]c1cccc(OP(=O)(O)O)c1 | 77.7 |
| C-C | ethyl radical, [CH2]C + O=P(O)(O)Oc1c[c]ccc1 | 102.6 |
| C-O | CCc1c[c]ccc1 + [O]P(=O)(O)O | 106.6 |
| O-P | CCc1cccc([O])c1 + O=[P](O)O | 91.2 |
| O-P | CCc1cccc(O[P](=O)O)c1 + hydroxyl radical, [OH] | 123.1 |
| C-H | [CH2]Cc1cccc(OP(=O)(O)O)c1 + hydrogen atom, [H] | 101.9 |
| C-H | C[CH]c1cccc(OP(=O)(O)O)c1 + hydrogen atom, [H] | 87.2 |
| C-H | CCc1[c]ccc(OP(=O)(O)O)c1 + hydrogen atom, [H] | 113.3 |
| C-H | CCc1c[c]cc(OP(=O)(O)O)c1 + hydrogen atom, [H] | 112.8 |
| C-H | CCc1cc[c]c(OP(=O)(O)O)c1 + hydrogen atom, [H] | 115.2 |
| O-H | CCc1cccc(OP([O])(=O)O)c1 + hydrogen atom, [H] | 115.0 |
| C-H | CCc1[c]c(OP(=O)(O)O)ccc1 + hydrogen atom, [H] | 114.5 |